Distorted molecules, calculated forces (kJ/mol/Å, ±0.9) and positions (Å). Atoms in the order of the SMILES, hydrogens last

**O=C(NBr)Nc1ccc([N+](=O)[O-])cc1**

Energy above the relaxed shape: 109.0 kJ/mol

20
forces, positions
O 0.0 -2.0 0.2 0.606 -0.213 -3.071
C -1.4 -0.5 5.9 0.415 0.901 -2.635
N -0.3 4.4 -0.6 0.409 1.982 -3.534
Br -0.1 -1.5 -0.6 0.908 3.687 -2.952
N 1.6 9.0 -3.4 0.104 1.219 -1.347
C 9.7 -89.2 -56.7 -0.031 0.340 -0.266
C 12.7 101.3 -101.8 0.021 -1.049 -0.393
C 129.8 -471.1 -777.3 -0.130 -1.842 0.736
C -204.4 714.0 1247.4 -0.307 -1.317 1.822
N 21.6 -76.3 -133.6 -0.486 -2.090 3.155
O 11.0 18.6 -81.5 -0.650 -1.531 4.231
O -4.7 -19.6 34.6 -0.442 -3.301 3.000
C 36.3 -152.4 -217.6 -0.387 0.132 2.115
C -14.9 6.6 103.2 -0.236 0.922 0.990
H 0.5 -0.5 -0.7 0.960 1.740 -4.346
H 0.2 -1.8 -0.6 -0.001 2.197 -1.137
H 0.0 4.1 -1.0 0.179 -1.497 -1.358
H 2.5 -11.4 -14.7 -0.093 -2.917 0.666
H 0.3 -37.7 2.6 -0.542 0.564 3.090
H -0.3 5.8 -3.8 -0.272 1.999 1.084

**OB(O)c1cccnc1Br**

Energy above the relaxed shape: 305.0 kJ/mol

15
forces, positions
O -26.0 -13.0 49.5 1.751 1.324 -1.313
B 131.9 38.4 -362.4 0.787 0.375 -1.531
O 70.6 34.0 -136.3 0.520 -0.153 -2.754
C 257.7 476.2 954.5 -0.110 -0.254 -0.609
C -99.8 -133.9 -157.0 0.343 0.559 0.957
C 118.7 79.1 -138.7 -0.299 0.239 2.143
C -92.6 -111.4 -92.9 -1.298 -0.719 2.102
N 15.8 60.0 181.5 -1.664 -1.342 0.977
C -251.7 -285.0 -183.1 -1.035 -1.017 -0.138
Br -116.8 -130.7 -79.5 -1.659 -1.985 -1.646
H -11.3 -10.1 2.8 2.231 1.600 -2.095
H 0.4 -3.0 -20.0 1.065 0.182 -3.467
H 2.0 -2.6 -19.8 1.129 1.300 0.945
H 4.2 4.7 2.2 -0.033 0.717 3.074
H -2.9 -2.4 -0.9 -1.833 -1.012 2.995

**CCSSCCC(=O)O**

Energy above the relaxed shape: 10.5 kJ/mol

19
forces, positions
C 88.6 -25.9 -9.5 0.036 2.017 -2.966
C -63.3 61.6 -104.7 0.781 0.880 -2.227
S -4.4 -21.6 4.9 -0.325 -0.494 -1.840
S 18.8 -2.7 -32.0 -1.592 0.315 -0.464
C -96.6 -11.5 107.7 -0.654 0.106 1.051
C 1.8 26.1 107.4 -0.490 -1.342 1.470
C -21.7 91.0 -117.8 0.271 -1.489 2.800
O -23.8 -52.4 -14.2 0.767 -0.584 3.433
O 33.9 -8.7 66.0 0.338 -2.775 3.149
H 2.4 -10.3 14.7 0.722 2.834 -3.210
H -16.1 -9.3 15.8 -0.367 1.665 -3.915
H -35.7 3.8 12.5 -0.743 2.422 -2.342
H -2.1 -7.6 8.3 1.546 0.453 -2.878
H 22.3 8.6 51.7 1.255 1.248 -1.340
H 48.5 38.0 -21.6 0.301 0.587 1.023
H 34.9 -18.5 -24.1 -1.271 0.645 1.796
H -4.3 6.7 -18.0 -1.445 -1.848 1.615
H 29.7 -43.9 -33.5 0.051 -1.869 0.708
H -12.8 -23.7 -13.6 0.850 -2.769 3.975

**C#CCCOS(C)(=O)=O**

Energy above the relaxed shape: 774.2 kJ/mol

17
forces, positions
C 326.4 696.5 381.5 -0.850 -3.647 -1.699
C -447.0 -813.0 -448.2 -0.322 -2.563 -1.078
C 346.6 -803.8 390.7 0.148 -1.428 -0.330
C -859.6 710.2 89.9 -0.736 -0.501 0.006
O -182.5 -308.8 166.0 -0.309 0.739 0.762
S -834.3 -240.7 1121.3 0.848 1.681 0.248
C -867.4 -664.3 704.3 0.505 2.882 1.336
O 1395.8 -680.7 301.4 1.914 0.963 0.283
O -547.2 641.0 -1741.6 0.490 1.900 -0.946
H 37.3 59.8 51.5 -1.237 -4.432 -2.346
H 499.6 289.0 -383.0 0.900 -1.127 -0.830
H -180.6 54.6 -113.0 0.828 -1.844 0.571
H 72.0 -20.7 15.7 -1.197 -0.048 -0.910
H 275.9 71.4 36.7 -1.807 -0.885 0.399
H 107.8 114.3 -181.9 0.525 2.540 2.437
H 504.8 950.1 -375.0 0.880 3.546 0.861
H 352.4 -54.9 -16.3 -0.757 3.065 1.243